Computed positions (Å), a relaxed molecule. Atoms in no particular order

{"atoms": ["O", "N", "C", "H", "H", "H", "C", "H", "H", "C", "H", "F", "C", "C", "H", "H"],
 "positions": [[1.197, -1.092, 2.875], [-1.055, -1.395, -1.971], [-0.561, -0.033, -2.054], [0.273, 1.64, -0.875], [-0.35, -2.009, -1.587], [2.4, 0.393, 2.203], [1.393, -0.045, 2.315], [0.273, -0.017, -2.759], [-0.541, 0.846, 2.401], [-0.117, 0.633, -0.781], [-0.56, -0.924, 0.575], [0.754, 2.028, 1.42], [0.274, 0.76, 1.68], [-0.184, 0.081, 0.428], [-1.859, -1.449, -1.36], [-1.339, 0.584, -2.51]]}

Bonds of each atom but hydrogen, with their lengths:
O1: C7 1.203
N2: C3 1.451, H5 1.011, H15 1.011
C3: N2 1.451, H8 1.092, C10 1.504, H16 1.093
C7: O1 1.203, H6 1.104, C13 1.518
C10: C3 1.504, H4 1.084, C14 1.331
F12: C13 1.381
C13: C7 1.518, H9 1.092, F12 1.381, C14 1.496
C14: C10 1.331, H11 1.083, C13 1.496

Double bonds: O1=C7, C10=C14

C13 [C@H]: H9, F12, C7 anticlockwise seen from C14
C10=C14 E: C3 and C13 on opposite sides

SMILES: NC/C=C/[C@H](F)C=O

Atoms in the order of the SMILES: N2, C3, C10, C14, C13, F12, C7, O1